# Bond strengths of CN(C)c1cc(C(F)(F)F)n[nH]1 (computed, gas phase, 298.15 K, ±2 kJ/mol)

| bond | radicals formed | bond dissociation enthalpy (kJ/mol) |
| --- | --- | --- |
| C-N | [CH3] (methyl radical) + C[N]c1cc(C(F)(F)F)n[nH]1 | 279 |
| N-H | CN(C)C1=CC(C(F)(F)F)=N[N]1 + [H] (hydrogen atom) | 365 |
| C-H | [CH2]N(C)c1cc(C(F)(F)F)n[nH]1 + [H] (hydrogen atom) | 384 |
| C-N | C[N]C + FC(F)(F)c1c[c][nH]n1 | 430 |
| C-C | CN(C)c1c[c]n[nH]1 + F[C](F)F | 476 |
| C-F | CN(C)c1cc([C](F)F)n[nH]1 + [F] (fluorine atom) | 507 |
| C-H | CN(C)c1[c]c(C(F)(F)F)n[nH]1 + [H] (hydrogen atom) | 509 |